Geometry, computed (isolated molecules, Å, at the energy minimum)

**N[C@H](O)[C@@H](O)Cc1ccccc1, C9H13NO2**

25
N[C@H](O)[C@@H](O)Cc1ccccc1 C9H13NO2
O -3.242 1.855 -0.476
C 1.975 -0.220 -0.870
N -2.421 1.742 1.716
H 0.251 -1.776 1.587
C 2.742 -1.292 -1.319
H 2.085 0.753 -1.331
C 0.188 0.756 0.621
C 1.068 -0.379 0.178
H 0.658 1.712 0.383
H -3.050 0.957 1.835
O -1.035 0.806 -1.485
C 2.611 -2.540 -0.723
C -1.169 0.703 -0.073
H 1.610 -3.677 0.799
H 0.023 0.720 1.697
H -1.529 2.795 0.190
H -1.677 -0.235 0.185
C -2.075 1.856 0.331
H -2.955 1.660 -1.375
H 3.443 -1.149 -2.129
C 0.947 -1.639 0.769
H -2.923 2.567 2.013
H -0.445 0.108 -1.782
H 3.208 -3.372 -1.068
C 1.712 -2.710 0.325

Rotational constants (GHz): 2.351, 0.454, 0.420

**N=C(CBr)c1ccccc1, C8H8BrN**

18
N=C(CBr)c1ccccc1 C8H8BrN
C -1.397 0.362 0.214
C -0.368 -1.745 -1.271
C 0.866 0.943 1.093
H 2.826 0.234 0.509
H -3.305 -0.212 -0.571
H -1.799 1.200 0.769
C -1.734 -1.489 -1.287
N 0.522 1.493 2.194
C 2.285 1.162 0.661
C 0.483 -0.945 -0.519
C -2.246 -0.428 -0.547
H 2.791 1.786 1.386
H 0.038 -2.563 -1.849
Br 2.352 2.097 -1.046
H -0.441 1.252 2.427
H 1.544 -1.149 -0.528
H -2.394 -2.105 -1.881
C -0.024 0.107 0.245

Rotational constants (GHz): 1.661, 0.568, 0.485

**C#Cc1cnccc1C(=O)OC, C9H7NO2**

19
C#Cc1cnccc1C(=O)OC C9H7NO2
O -1.427 1.042 0.197
C 0.223 -0.642 0.304
C 0.817 1.132 -1.382
C 2.391 -0.575 -0.714
H -3.481 0.856 -0.039
H 2.316 -3.111 1.296
H -2.953 1.472 1.535
N 2.818 -1.648 -0.060
O -1.983 -0.912 1.144
H -2.804 2.505 0.084
C 0.681 2.083 -2.112
C 1.954 -2.236 0.774
H 0.536 2.927 -2.739
H -0.013 -2.281 1.653
C -1.177 -0.205 0.591
C -2.760 1.493 0.466
H 3.090 -0.109 -1.396
C 0.663 -1.777 0.979
C 1.109 -0.013 -0.581

Rotational constants (GHz): 1.470, 0.823, 0.534

**C=C[C@H](N/C=C/NC(C)=O)c1cccs1, C11H14N2OS**

29
C=C[C@H](N/C=C/NC(C)=O)c1cccs1 C11H14N2OS
C -2.880 -2.914 0.915
C 0.725 0.137 0.313
C -2.902 -1.149 -0.580
H 2.707 4.638 2.938
O 3.542 3.033 1.024
C -0.255 -1.782 -2.696
N 0.742 -0.784 -0.747
C -0.397 -1.366 -3.952
H -4.711 -1.855 0.490
C 2.584 3.579 3.147
H -3.319 -0.341 -1.164
C -3.654 -1.969 0.308
C -0.508 -0.907 -1.502
H 1.517 -0.616 -1.375
H -0.106 0.018 0.998
H 0.058 -2.798 -2.478
C 1.680 1.046 0.528
N 1.715 1.861 1.667
H -0.212 -2.025 -4.787
C -1.580 -1.490 -0.627
H 3.407 3.265 3.786
H 1.021 1.730 2.381
H -0.870 0.068 -1.855
C 2.670 2.820 1.847
H 2.513 1.206 -0.140
S -1.242 -2.813 0.421
H -0.710 -0.354 -4.175
H 1.646 3.418 3.674
H -3.179 -3.652 1.640

Rotational constants (GHz): 0.852, 0.231, 0.198